# Vibrations of C#C/C=C\OCC(=C)S(C)(=O)=O, C8H10O3S, calculated (gas phase, harmonic)

Frequencies (harmonic, cm-1): 32, 46, 56, 95, 111, 179, 195, 225, 259, 282, 312, 330, 346, 405, 453, 467, 493, 558, 614, 618, 649, 659, 715, 748, 771, 803, 914, 925, 955, 976, 984, 996, 1015, 1064, 1138, 1170, 1240, 1276, 1319, 1354, 1368, 1392, 1428, 1443, 1454, 1468, 1498, 1684, 1687, 2160, 3041, 3061, 3143, 3146, 3165, 3166, 3184, 3210, 3249, 3461
Zero-point energy: 104.6 kcal/mol
Entropy at 298.15 K (vibrations below 60 cm^-1 counted as 60): 476.0 J/(mol K)
Rotational constants (GHz): 1.348, 0.556, 0.471